## Geometry and vibrations, calculated (gas phase, Å, at the energy minimum)

### C=C[C@H](OC)S/C=C\OC(F)(F)F, C7H9F3O2S

22
C=C[C@H](OC)S/C=C\OC(F)(F)F C7H9F3O2S
H 2.9018 2.7496 0.8282
C -0.8209 -1.0823 1.6618
F -2.9970 -2.7552 1.9471
O -0.8485 -2.4558 1.4552
C 2.1220 2.4295 0.1531
O 0.1549 1.6606 -1.5623
C 2.1762 1.2291 -0.4196
C -1.7434 -3.1391 2.1911
F -1.6260 -4.4167 1.8929
S 0.4698 -0.8992 -0.7184
C -0.2300 -0.3033 0.7631
C 1.1365 0.6980 -1.3517
H 1.3072 3.1083 -0.0498
H 2.9923 0.5488 -0.2151
H 1.5972 0.3911 -2.2988
H -1.3997 2.1948 -2.7281
C -0.7312 1.3467 -2.6221
F -1.5410 -2.9873 3.5028
H -0.1798 1.1982 -3.5539
H -0.1777 0.7608 0.9427
H -1.2579 -0.7234 2.5797
H -1.3049 0.4468 -2.3978

Harmonic vibrations (cm^-1): 9, 17, 52, 66, 84, 110, 123, 158, 209, 211, 235, 280, 387, 419, 439, 454, 477, 559, 563, 618, 625, 634, 691, 724, 760, 815, 881, 924, 953, 961, 989, 1018, 1090, 1116, 1161, 1186, 1207, 1231, 1236, 1271, 1272, 1320, 1322, 1365, 1384, 1446, 1479, 1498, 1519, 1687, 1693, 2997, 3017, 3090, 3155, 3161, 3186, 3206, 3238, 3258
Zero-point energy: 99.0 kcal/mol
Entropy at 298.15 K (vibrations below 60 cm^-1 counted as 60): 506.0 J/(mol K)
Rotational constants (GHz): 1.504, 0.280, 0.265

### C=C[C@H](O)[S@](C)=O, C4H8O2S

15
C=C[C@H](O)[S@](C)=O C4H8O2S
H 1.6357 -0.8912 -1.5013
H -0.2493 1.4566 0.6984
H -1.8784 -1.6296 2.2250
H -2.0377 -1.9880 0.4853
H -0.8316 -0.4794 -1.1851
C 1.9595 1.1803 -1.3369
O -0.6142 1.2800 -0.1909
C -1.7318 -1.2443 1.2195
H 2.9406 1.1510 -1.7860
S 0.0241 -0.9291 1.0366
C -0.1097 0.0409 -0.5525
H 1.5669 2.1368 -1.0258
O 0.3485 0.1555 2.0109
H -2.2686 -0.3079 1.0850
C 1.2461 0.0686 -1.1822

Harmonic vibrations (cm^-1): 81, 93, 202, 222, 257, 284, 314, 370, 483, 541, 606, 652, 700, 756, 929, 956, 959, 979, 1013, 1032, 1078, 1161, 1177, 1317, 1330, 1344, 1444, 1454, 1457, 1472, 1692, 3045, 3063, 3151, 3158, 3163, 3170, 3260, 3542
Zero-point energy: 74.2 kcal/mol
Entropy at 298.15 K (vibrations below 60 cm^-1 counted as 60): 372.0 J/(mol K)
Rotational constants (GHz): 4.071, 1.516, 1.460

### C=C[C@H](O)[S@@](C)=O, C4H8O2S

15
C=C[C@H](O)[S@@](C)=O C4H8O2S
H -0.0834 -1.4086 1.6375
C 1.5695 1.2491 0.7952
H 1.8044 2.2399 1.1543
O -1.4419 -2.1120 -0.7992
H -1.2067 1.4336 -0.8857
H -1.9619 0.3484 -2.0875
S -1.5357 -0.7955 -0.0977
H -0.1836 1.0675 1.9444
O 1.0311 -1.3111 -0.0955
C 0.1066 -0.7563 0.7769
H -0.2030 0.2396 -1.7724
H 2.2439 0.7824 0.0932
C 0.4833 0.6090 1.2236
C -1.1794 0.4459 -1.3394
H 0.5568 -2.0318 -0.5477

Harmonic vibrations (cm^-1): 90, 111, 201, 218, 248, 291, 326, 336, 489, 547, 605, 644, 692, 778, 927, 959, 962, 973, 1017, 1028, 1072, 1184, 1248, 1319, 1326, 1343, 1419, 1453, 1465, 1470, 1691, 3002, 3052, 3158, 3162, 3164, 3170, 3260, 3604
Zero-point energy: 74.3 kcal/mol
Entropy at 298.15 K (vibrations below 60 cm^-1 counted as 60): 370.2 J/(mol K)
Rotational constants (GHz): 3.823, 1.663, 1.445

### O=C(CBr)OCC(F)F, C4H5BrF2O2

14
O=C(CBr)OCC(F)F C4H5BrF2O2
O 1.3474 0.5574 -0.8157
C -0.1664 0.2445 1.3346
Br -1.3044 2.1262 -2.6076
H 0.2011 0.2119 -3.1001
H -1.3326 -0.3389 -2.3392
C 0.5967 -1.0081 1.6956
H 0.4937 1.1039 1.4238
C -0.5209 0.3780 -2.3116
H -1.0175 0.3395 2.0017
H 1.4667 -1.1941 1.0715
O -0.7074 0.1636 0.0167
C 0.1692 0.3824 -0.9777
F 0.9990 -0.8824 2.9851
F -0.2244 -2.0839 1.6230

Harmonic vibrations (cm^-1): 31, 51, 54, 106, 133, 258, 309, 349, 464, 496, 562, 581, 706, 794, 855, 909, 940, 1076, 1126, 1136, 1154, 1171, 1241, 1298, 1327, 1370, 1414, 1457, 1473, 1484, 1803, 3098, 3128, 3136, 3171, 3210
Zero-point energy: 59.9 kcal/mol
Entropy at 298.15 K (vibrations below 60 cm^-1 counted as 60): 419.6 J/(mol K)
Rotational constants (GHz): 3.516, 0.379, 0.376

### NC(=O)[C@H]1CCC[C@H](Cc2ccccc2)C1, C14H19NO

35
NC(=O)[C@H]1CCC[C@H](Cc2ccccc2)C1 C14H19NO
H 2.3631 3.4787 -1.4943
C -1.3229 0.7825 2.2619
C 2.4588 2.4035 -1.4312
H 2.7845 -1.4337 -1.2367
H -0.3064 -0.3826 -2.6385
C -0.7526 -0.4922 -0.5408
H -3.3244 -0.0247 0.4492
H -2.5162 -0.9560 -1.6928
C 3.6972 1.8291 -1.1592
N -0.2976 1.6491 2.0296
H -1.0101 0.5711 -0.4642
H 0.8522 -0.4409 0.9236
H 0.4883 1.4021 1.4592
H -1.8065 -2.3323 -0.8609
H -2.1499 -2.5130 1.7560
H -0.5743 -1.0737 2.8683
O -2.3721 1.1610 2.7495
H 0.1011 -1.9985 0.7185
C -0.1146 -0.9264 0.7763
H -3.0483 -1.2276 2.5631
H 4.5649 2.4546 -1.0059
C -3.0107 -1.0705 0.4106
C -2.0478 -1.2684 -0.7569
H 0.5061 -1.6994 -1.8052
H -3.9126 -1.6649 0.2586
C -1.0527 -0.6916 1.9611
C 3.8103 0.4459 -1.0932
C -2.3664 -1.4414 1.7431
C 2.6905 -0.3567 -1.2923
C 1.4438 0.2050 -1.5613
H -0.4879 2.6229 2.1828
C 1.3445 1.5971 -1.6300
H 0.3855 2.0517 -1.8461
C 0.2151 -0.6497 -1.7161
H 4.7684 -0.0100 -0.8859

Harmonic vibrations (cm^-1): 29, 38, 42, 53, 110, 139, 207, 234, 270, 294, 324, 338, 354, 392, 412, 434, 462, 486, 506, 538, 579, 599, 627, 629, 713, 723, 758, 799, 815, 827, 857, 863, 873, 905, 928, 943, 971, 984, 989, 1006, 1019, 1050, 1059, 1070, 1087, 1091, 1111, 1122, 1135, 1163, 1173, 1187, 1199, 1215, 1232, 1266, 1293, 1303, 1311, 1324, 1338, 1341, 1356, 1371, 1378, 1386, 1392, 1405, 1411, 1481, 1485, 1488, 1496, 1503, 1516, 1532, 1628, 1631, 1653, 1752, 2999, 3008, 3018, 3026, 3027, 3036, 3039, 3063, 3066, 3074, 3086, 3116, 3166, 3172, 3186, 3194, 3207, 3602, 3736
Zero-point energy: 192.7 kcal/mol
Entropy at 298.15 K (vibrations below 60 cm^-1 counted as 60): 503.3 J/(mol K)
Rotational constants (GHz): 0.949, 0.331, 0.284

### C[Si](C)(C)C[C@H](Cl)CN, C6H16ClNSi

25
C[Si](C)(C)C[C@H](Cl)CN C6H16ClNSi
H 1.5150 -3.7131 -1.2729
C -0.7411 -0.4535 -0.0366
H -1.6023 -0.3190 -0.6981
H 1.1906 -1.4216 -0.1237
H 2.2403 0.8630 0.4943
H -0.6084 -3.1383 -0.3680
H 1.8544 2.0118 1.7728
H -1.0402 -2.4403 -1.9205
H -1.1344 2.5665 2.5335
Si -0.2098 1.2174 0.6696
C -0.3345 2.5846 -0.5931
H -1.3308 2.6173 -1.0371
H -2.4050 1.6340 1.7479
C -0.2055 -2.6199 -1.2411
H -1.0942 -1.0598 0.8062
H -1.3000 0.8440 2.8715
C 0.3149 -1.2716 -0.7560
H 0.3871 2.4562 -1.3982
H -0.1516 3.5506 -0.1188
Cl 0.9476 -0.3578 -2.1824
C 1.5419 1.0773 1.3045
C -1.3682 1.5990 2.0868
N 0.7493 -3.4926 -1.8959
H 1.6353 0.2875 2.0524
H 1.1497 -3.0218 -2.6971

Harmonic vibrations (cm^-1): 38, 64, 95, 136, 151, 159, 170, 178, 193, 201, 220, 230, 247, 288, 330, 395, 493, 608, 620, 678, 690, 702, 708, 722, 773, 809, 858, 867, 875, 882, 917, 1044, 1058, 1111, 1161, 1176, 1235, 1287, 1289, 1296, 1309, 1338, 1393, 1399, 1442, 1458, 1461, 1462, 1470, 1473, 1479, 1484, 1669, 3004, 3024, 3025, 3029, 3038, 3055, 3070, 3093, 3105, 3106, 3107, 3110, 3112, 3130, 3502, 3588
Zero-point energy: 134.2 kcal/mol
Entropy at 298.15 K (vibrations below 60 cm^-1 counted as 60): 483.6 J/(mol K)
Rotational constants (GHz): 1.864, 0.618, 0.556